## Reaction energies (calculated, isolated molecules, 298.15 K, ±0.4 to 1.1 kcal/mol)

reaction: ΔH (kcal/mol)
OB(O)c1cccc(CCl)c1 + water, O = OCc1cccc(B(O)O)c1 + hydrogen chloride, Cl: 5.7
OB(O)c1cccc(CCl)c1 + nitric acid, O[N+](=O)[O-] = O=[N+]([O-])c1ccc(B(O)O)cc1CCl + water, O: -26.7
OB(O)c1cccc(CCl)c1 + methane, C = chloromethane, CCl + Cc1cccc(B(O)O)c1: 3.0
OB(O)c1cccc(CCl)c1 + chlorine, ClCl = OB(O)c1ccc(Cl)c(CCl)c1 + hydrogen chloride, Cl: -29.4
C=CC(OCC=CC1CC1)C(C)=O + hydroxylamine, NO = C=CC(OCC=CC1CC1)C(C)=NO + water, O: -11.2
C=CC(OCC=CC1CC1)C(C)=O + bromine, BrBr = C=CC(OCC(Br)C(Br)C1CC1)C(C)=O: -28.4
C=CC(OCC=CC1CC1)C(C)=O + 1,3-butadiene, C=CC=C = CC(=O)C(OCC=CC1CC1)C1CC=CCC1: -39.5
C=CC(OCC=CC1CC1)C(C)=O + methylamine, CN = C=CC(OCC=CC1CC1)C(C)=NC + water, O: -1.1
COc1nnn([Si](C)(CC(=O)O)CC(C)c2nn[nH]n2)n1 + methylamine, CN = CNC(=O)C[Si](C)(CC(C)c1nn[nH]n1)n1nnc(OC)n1 + water, O: -7.8
COc1nnn([Si](C)(CC(=O)O)CC(C)c2nn[nH]n2)n1 + methanol, CO = COC(=O)C[Si](C)(CC(C)c1nn[nH]n1)n1nnc(OC)n1 + water, O: -2.6
COc1nnn([Si](C)(CC(=O)O)CC(C)c2nn[nH]n2)n1 + methane, C = CC[Si](C)(CC(=O)O)n1nnc(OC)n1 + CCc1nn[nH]n1: 8.0
NCC#[N+][O-] + methane, C = CC#[N+][O-] + methylamine, CN: 3.0
NCC#[N+][O-] + chlorine, ClCl = NC(Cl)C#[N+][O-] + hydrogen chloride, Cl: -25.4
NCC#[N+][O-] + methane, C = C#[N+][O-] + ethylamine, CCN: 5.9
BrC1CS1 + chlorine, ClCl = ClC1(Br)CS1 + hydrogen chloride, Cl: -23.8
BrC1CS1 + hydrogen peroxide, OO = O=S1CC1Br + water, O: -48.6
BrC1CS1 + hydrogen chloride, Cl = ClC1CS1 + hydrogen bromide, Br: 1.7
BrC1CS1 + chlorine, ClCl = ClC1SC1Br + hydrogen chloride, Cl: -26.8